Molecules heated until they break, 1.5 ps at each temperature, calculated

SMILES	first breaks at (K)	bonds broken	pieces
COC(C)(C)[SiH2]C12C3C4(OOC(C)(C)C(N)=O)C1C1(C(=O)O)C4(Cl)C3(CNNOOC34CC5CC(CC(C5)C3)C4)C21C1CCCCC1	1800	C–C and O–O	C24H37ClN3O7Si and C10H15O
N#CC1CC(C23CC(PC(=O)NO)(C2)C3)C1OON=[N+]=[N-]	1000	C–C, N=N and O–O	C11H14N2O3P, NO and N2 (nitrogen)
FC(F)(F)C=C[SiH2]SSS	4000	C–H, C–Si and S–S	C3HF3, SiH2S, HS2 and H
O=C(OO)Sc1c(S)cccc1C12CC(/N=N/C#CC34CC5CC(CC(C5)C3)C4)(C1)C2	2500	C–C, 2 C–N, C–S and O–O	C12H15, C11H10S2, CO2, HO and N2 (nitrogen)